## Conformers, computed (gas phase, atoms numbered as in the SMILES, hydrogens last, ±0.1 kcal/mol)

### CC[C@H]1NC[C@H]2CCC[C@H](CN(C)c3nncs3)[C@@]2(NO)[C@H]1F

conformer	shape	ΔE (kcal/mol)
1	C1-C2-C3-N4 -51°; C9-C10-C11-N12 77°; C10-C11-N12-C13 -113°; C11-N12-C14-N15 -9°; C10-C19-N20-O21 70°; C2 on C3 equatorial; C7 on C6 axial; C10 on C19 equatorial; N20 on C19 axial; F23 on C22 axial; C5 on C6 equatorial; C11 on C10 axial; N20 on C19 equatorial; C22 on C19 axial; hydrogen bond O21-H···N15 1.93 Å	0.00
2	C1-C2-C3-N4 66°; C9-C10-C11-N12 177°; C10-C11-N12-C13 -69°; C11-N12-C14-N15 154°; C10-C19-N20-O21 -55°	4.04
3	C1-C2-C3-N4 -50°; C9-C10-C11-N12 60°; C10-C11-N12-C13 82°; C11-N12-C14-N15 11°; C10-C19-N20-O21 69°; C2 on C3 equatorial; C7 on C6 axial; C10 on C19 equatorial; N20 on C19 axial; F23 on C22 axial; C5 on C6 equatorial; C11 on C10 axial; N20 on C19 equatorial; C22 on C19 axial	4.82
4	C1-C2-C3-N4 68°; C9-C10-C11-N12 80°; C10-C11-N12-C13 -93°; C11-N12-C14-N15 4°; C10-C19-N20-O21 71°; hydrogen bond O21-H···N15 1.93 Å	5.09
5	C1-C2-C3-N4 176°; C9-C10-C11-N12 65°; C10-C11-N12-C13 -115°; C11-N12-C14-N15 165°; C10-C19-N20-O21 88°	6.12

### CC[C@H]1NC[C@H]2CCC[C@H](CN(C)c3nncs3)[C@@]2(NO)[C@@H]1F

conformer	shape	ΔE (kcal/mol)
1	C1-C2-C3-N4 -62°; C9-C10-C11-N12 154°; C10-C11-N12-C13 -61°; C11-N12-C14-N15 4°; C10-C19-N20-O21 -55°; hydrogen bond N20-H···N15 2.03 Å	0.00
2	C1-C2-C3-N4 65°; C9-C10-C11-N12 70°; C10-C11-N12-C13 87°; C11-N12-C14-N15 16°; C10-C19-N20-O21 -52°	0.88
3	C1-C2-C3-N4 -60°; C9-C10-C11-N12 70°; C10-C11-N12-C13 75°; C11-N12-C14-N15 2°; C10-C19-N20-O21 -52°	1.73
4	C1-C2-C3-N4 61°; C9-C10-C11-N12 62°; C10-C11-N12-C13 -111°; C11-N12-C14-N15 170°; C10-C19-N20-O21 -179°	3.05
5	C1-C2-C3-N4 -60°; C9-C10-C11-N12 -58°; C10-C11-N12-C13 -127°; C11-N12-C14-N15 -9°; C10-C19-N20-O21 -57°	5.28

### CC[C@H]1NC[C@H]2CCC[C@@H](CN(C)c3nncs3)[C@@]2(NO)[C@H]1F

conformer	shape	ΔE (kcal/mol)
1	C1-C2-C3-N4 65°; C9-C10-C11-N12 -85°; C10-C11-N12-C13 111°; C11-N12-C14-N15 7°; C10-C19-N20-O21 -66°; C2 on C3 equatorial; C7 on C6 axial; C10 on C19 equatorial; N20 on C19 axial; F23 on C22 axial; C5 on C6 equatorial; C11 on C10 equatorial; N20 on C19 equatorial; C22 on C19 axial	0.00
2	C1-C2-C3-N4 179°; C9-C10-C11-N12 -162°; C10-C11-N12-C13 69°; C11-N12-C14-N15 -146°; C10-C19-N20-O21 95°; C2 on C3 equatorial; C7 on C6 axial; C10 on C19 equatorial; N20 on C19 axial; F23 on C22 axial; C5 on C6 equatorial; C11 on C10 equatorial; N20 on C19 equatorial; C22 on C19 axial	0.83
3	C1-C2-C3-N4 -49°; C9-C10-C11-N12 -173°; C10-C11-N12-C13 -140°; C11-N12-C14-N15 162°; C10-C19-N20-O21 -56°; C2 on C3 equatorial; C7 on C6 axial; C10 on C19 equatorial; N20 on C19 axial; F23 on C22 axial; C5 on C6 equatorial; C11 on C10 equatorial; N20 on C19 equatorial; C22 on C19 axial	1.85
4	C1-C2-C3-N4 179°; C9-C10-C11-N12 -69°; C10-C11-N12-C13 -87°; C11-N12-C14-N15 -13°; C10-C19-N20-O21 -178°; C2 on C3 equatorial; C7 on C6 axial; C10 on C19 equatorial; N20 on C19 axial; F23 on C22 axial; C5 on C6 equatorial; C11 on C10 equatorial; N20 on C19 equatorial; C22 on C19 axial	3.98
5	C1-C2-C3-N4 -179°; C9-C10-C11-N12 -63°; C10-C11-N12-C13 98°; C11-N12-C14-N15 177°; C10-C19-N20-O21 166°; C2 on C3 equatorial; C7 on C6 axial; C10 on C19 equatorial; N20 on C19 axial; F23 on C22 axial; C5 on C6 equatorial; C11 on C10 equatorial; N20 on C19 equatorial; C22 on C19 axial	5.45

### NC[C@H](O)/C=C\Oc1ccccc1

conformer	shape	ΔE (kcal/mol)
1	H14-N1-C2-C3 -78°; N1-C2-C3-O4 -54°; C2-C3-O4-H19 38°; C2-C3-C5-C6 -84°; C5-C6-O7-C8 -148°; hydrogen bond O4-H···N1 2.17 Å	0.00
2	H14-N1-C2-C3 79°; N1-C2-C3-O4 56°; C2-C3-O4-H19 -38°; C2-C3-C5-C6 -80°; C5-C6-O7-C8 -150°; hydrogen bond O4-H···N1 2.19 Å	0.76
3	H14-N1-C2-C3 86°; N1-C2-C3-O4 53°; C2-C3-O4-H19 -42°; C2-C3-C5-C6 -7°; C5-C6-O7-C8 -147°; hydrogen bond O4-H···N1 2.16 Å	0.99
4	H14-N1-C2-C3 79°; N1-C2-C3-O4 56°; C2-C3-O4-H19 -39°; C2-C3-C5-C6 -70°; C5-C6-O7-C8 148°; hydrogen bond O4-H···N1 2.18 Å	1.03
5	H14-N1-C2-C3 -81°; N1-C2-C3-O4 -51°; C2-C3-O4-H19 37°; C2-C3-C5-C6 -23°; C5-C6-O7-C8 -149°; hydrogen bond O4-H···N1 2.10 Å	2.47

### CCNC(=S)Nc1ccc(F)cc1

conformer	shape	ΔE (kcal/mol)
1	C1-C2-N3-C4 -83°; C2-N3-C4-S5 -4°; N3-C4-N6-C7 3°; C4-N6-C7-C8 56°	0.00
2	C1-C2-N3-C4 -176°; C2-N3-C4-S5 3°; N3-C4-N6-C7 2°; C4-N6-C7-C8 124°	0.26
3	C1-C2-N3-C4 -82°; C2-N3-C4-S5 -5°; N3-C4-N6-C7 176°; C4-N6-C7-C8 -127°	3.00
4	C1-C2-N3-C4 -177°; C2-N3-C4-S5 -178°; N3-C4-N6-C7 -178°; C4-N6-C7-C8 -48°	3.08
5	C1-C2-N3-C4 -60°; C2-N3-C4-S5 145°; N3-C4-N6-C7 -37°; C4-N6-C7-C8 150°	3.32

### OB(O)[C@H]1CSCS1

conformer	shape	ΔE (kcal/mol)
1	H9-O1-B2-O3 -176°; O1-B2-O3-H10 2°; O1-B2-C4-C5 -130°	0.00
2	H9-O1-B2-O3 0°; O1-B2-O3-H10 -178°; O1-B2-C4-C5 16°	1.93
3	H9-O1-B2-O3 178°; O1-B2-O3-H10 -178°; O1-B2-C4-C5 -27°	2.90
4	H9-O1-B2-O3 4°; O1-B2-O3-H10 -3°; O1-B2-C4-C5 -19°	5.30